Electron affinities of radicals (calculated, isolated molecules, 298.15 K, from a machine-learned potential, ±0.02 eV):

radical: anion, electron affinity (eV)
- N#C[C]1CC(N)OC1=O: N#C[C-]1CC(N)OC1=O, 2.856